# Reaction enthalpies from bond strengths (calculated, isolated molecules, 298.15 K, bond dissociation enthalpies in kcal/mol, from a machine-learned potential, ±0.6 kcal/mol)

CN(C)c1cccc(C(=O)CCN)c1 + ClCl → CN(CCl)c1cccc(C(=O)CCN)c1 + Cl: ΔH -32.7 kcal/mol
  broken: C-H in CN(C)c1cccc(C(=O)CCN)c1 90.8, Cl-Cl in ClCl 57.8
  formed: C-Cl in CN(CCl)c1cccc(C(=O)CCN)c1 78.3, H-Cl in Cl 103.0